# Computed tautomers (gas phase, 298.15 K, machine-learned potential, ±2 kJ/mol)

| tautomer A | tautomer B | ΔH (A to B) (kJ/mol) | ΔG (A to B) (kJ/mol) |
| --- | --- | --- | --- |
| N#CCN=C(O)c1cccc(N)c1 | N#CCNC(=O)c1cccc(N)c1 | -53.4 | -53.2 |
| CSC(OC(=O)c1nsnc1Cl)[Si](C)(C)CCN=O | CSC(OC(=O)c1nsnc1Cl)[Si](C)(C)CC=NO | -77.0 | -72.7 |
| C=C(O)N(C)Cc1cccs1 | CC(=O)N(C)Cc1cccs1 | -100.7 | -104.3 |
| CN(C)NC(=C(O)O)C(F)F | CN(C)NC(C(=O)O)C(F)F | -70.5 | -70.1 |
| N=C(O)N1CCC(Br)CC1 | NC(=O)N1CCC(Br)CC1 | -65.9 | -64.9 |
| CC(CC=C(O)O)C(C)(C)C | CC(CCC(=O)O)C(C)(C)C | -107.0 | -104.4 |